## Isomers, calculated (gas phase, 298.15 K)

### C9H12ClN (±2 kJ/mol)

isomer	enthalpy above the lowest of these (kJ/mol)
CC(C)c1cccnc1CCl	0
CC(C)(C)c1cncc(Cl)c1	3
CC(C)(C)c1cccnc1Cl	8
CN(C)c1ccc(CCl)cc1	43

### C5H8F3NOS2 (±2 kJ/mol)

isomer	enthalpy above the lowest of these (kJ/mol)
CC(=O)NCSSCC(F)(F)F	0
CS[C@]1(OC(F)(F)F)CNSC1	128

### C7H8F2O2 (±0.9 kJ/mol)

isomer	enthalpy above the lowest of these (kJ/mol)
C=C(/C=C/OC(C)=O)C(F)F	0
C=C(/C=C\OC(C)=O)C(F)F	2

### C5H5F (±0.7 kJ/mol)

isomer	enthalpy above the lowest of these (kJ/mol)
C#C[C@H]1C[C@@H]1F	0
C#C[C@H]1C[C@H]1F	6

### C10H10O4 (±1 kJ/mol)

isomer	enthalpy above the lowest of these (kJ/mol)
CC(=O)/C(O)=C/C(=O)Cc1ccco1	0
CC(=O)/C(O)=C\C(=O)Cc1ccco1	36

### C7H12FN (±0.8 kJ/mol)

isomer	enthalpy above the lowest of these (kJ/mol)
C=C[C@H](C)N/C=C/CF	0
C=C[C@H](C)N/C=C\CF	2